Calculated bond dissociation enthalpy by substituent (isolated molecules, 298.15 K, from a machine-learned potential, ±0.02 eV)

substituent: molecule, product, bond dissociation enthalpy (eV)
- mercapto: FC(Br)CCS, F[CH]Br + [CH2]CS, 3.989
- ethyl: CCCCC(F)Br, [CH2]CCC + F[CH]Br, 4.035
- H: CCC(F)Br, [CH2]C + F[CH]Br, 4.020
- vinyl: C=CCCC(F)Br, [CH2]CC=C + F[CH]Br, 4.062
- 4-(trifluoromethyl)phenyl: FC(Br)CCc1ccc(C(F)(F)F)cc1, F[CH]Br + [CH2]Cc1ccc(C(F)(F)F)cc1, 4.065
- methylsulfonyl: CS(=O)(=O)CCC(F)Br, [CH2]CS(C)(=O)=O + F[CH]Br, 3.970

- vinyl: C=Cc1cccc(S)c1, C=Cc1[c]c(S)ccc1 + [H], 4.893
- acetamido: CC(=O)Nc1cccc(S)c1, CC(=O)Nc1[c]c(S)ccc1 + [H], 4.900
- ethyl: CCc1cccc(S)c1, CCc1[c]c(S)ccc1 + [H], 4.886
- isopropyl: CC(C)c1cccc(S)c1, CC(C)c1[c]c(S)ccc1 + [H], 4.861
- cyano: N#Cc1cccc(S)c1, N#Cc1[c]c(S)ccc1 + [H], 4.970
- aminomethyl: NCc1cccc(S)c1, NCc1[c]c(S)ccc1 + [H], 4.906
- methylsulfonyl: CS(=O)(=O)c1cccc(S)c1, CS(=O)(=O)c1[c]c(S)ccc1 + [H], 4.968
- carbamoyl: NC(=O)c1cccc(S)c1, NC(=O)c1[c]c(S)ccc1 + [H], 4.822
- formyl: O=Cc1cccc(S)c1, O=Cc1[c]c(S)ccc1 + [H], 4.961
- acetyl: CC(=O)c1cccc(S)c1, CC(=O)c1[c]c(S)ccc1 + [H], 4.870
- tert-butyl: CC(C)(C)c1cccc(S)c1, CC(C)(C)c1[c]c(S)ccc1 + [H], 4.833
- acetoxy: CC(=O)Oc1cccc(S)c1, CC(=O)Oc1[c]c(S)ccc1 + [H], 4.905
- hydroxy: Oc1cccc(S)c1, Oc1[c]c(S)ccc1 + [H], 4.931
- ethynyl: C#Cc1cccc(S)c1, C#Cc1[c]c(S)ccc1 + [H], 4.946
- hydroxymethyl: OCc1cccc(S)c1, OCc1[c]c(S)ccc1 + [H], 4.927
- chloro: Sc1cccc(Cl)c1, Sc1[c]c(Cl)ccc1 + [H], 4.969
- fluoro: Fc1cccc(S)c1, Fc1[c]c(S)ccc1 + [H], 5.003
- phenyl: Sc1cccc(-c2ccccc2)c1, Sc1[c]c(-c2ccccc2)ccc1 + [H], 4.886
- methoxy: COc1cccc(S)c1, COc1[c]c(S)ccc1 + [H], 4.895
- carboxy: O=C(O)c1cccc(S)c1, O=C(O)c1[c]c(S)ccc1 + [H], 4.944
- methylthio: CSc1cccc(S)c1, CSc1[c]c(S)ccc1 + [H], 4.869
- mercapto: Sc1cccc(S)c1, Sc1[c]c(S)ccc1 + [H], 4.900
- benzyl: Sc1cccc(Cc2ccccc2)c1, Sc1[c]c(Cc2ccccc2)ccc1 + [H], 4.894
- cyclopropyl: Sc1cccc(C2CC2)c1, Sc1[c]c(C2CC2)ccc1 + [H], 4.866
- amino: Nc1cccc(S)c1, Nc1[c]c(S)ccc1 + [H], 4.921
- trifluoromethyl: FC(F)(F)c1cccc(S)c1, FC(F)(F)c1[c]c(S)ccc1 + [H], 4.953
- methyl: Cc1cccc(S)c1, Cc1[c]c(S)ccc1 + [H], 4.884
- H: Sc1ccccc1 (thiophenol), Sc1[c]cccc1 + [H], 4.891
- methoxycarbonyl: COC(=O)c1cccc(S)c1, COC(=O)c1[c]c(S)ccc1 + [H], 4.938
- dimethylamino: CN(C)c1cccc(S)c1, CN(C)c1[c]c(S)ccc1 + [H], 4.835
- nitro: O=[N+]([O-])c1cccc(S)c1, O=[N+]([O-])c1[c]c(S)ccc1 + [H], 5.011
- bromo: Sc1cccc(Br)c1, Sc1[c]c(Br)ccc1 + [H], 4.949

- dimethylamino: CN(C)c1cccc(S(=O)(=O)NCC(N)=O)c1, CN(C)c1cccc([S](=O)=O)c1 + [NH]CC(N)=O, 3.163
- tert-butyl: CC(C)(C)c1cccc(S(=O)(=O)NCC(N)=O)c1, CC(C)(C)c1cccc([S](=O)=O)c1 + [NH]CC(N)=O, 3.152
- mercapto: NC(=O)CNS(=O)(=O)c1cccc(S)c1, [NH]CC(N)=O + O=[S](=O)c1cccc(S)c1, 3.176
- methoxy: COc1cccc(S(=O)(=O)NCC(N)=O)c1, COc1cccc([S](=O)=O)c1 + [NH]CC(N)=O, 3.176
- aminomethyl: NCc1cccc(S(=O)(=O)NCC(N)=O)c1, NCc1cccc([S](=O)=O)c1 + [NH]CC(N)=O, 3.220
- carbamoyl: NC(=O)CNS(=O)(=O)c1cccc(C(N)=O)c1, [NH]CC(N)=O + NC(=O)c1cccc([S](=O)=O)c1, 3.281
- fluoro: NC(=O)CNS(=O)(=O)c1cccc(F)c1, [NH]CC(N)=O + O=[S](=O)c1cccc(F)c1, 3.171
- methylsulfonyl: CS(=O)(=O)c1cccc(S(=O)(=O)NCC(N)=O)c1, CS(=O)(=O)c1cccc([S](=O)=O)c1 + [NH]CC(N)=O, 3.347
- H: NC(=O)CNS(=O)(=O)c1ccccc1, [NH]CC(N)=O + O=[S](=O)c1ccccc1, 3.150
- chloro: NC(=O)CNS(=O)(=O)c1cccc(Cl)c1, [NH]CC(N)=O + O=[S](=O)c1cccc(Cl)c1, 3.171
- methylthio: CSc1cccc(S(=O)(=O)NCC(N)=O)c1, CSc1cccc([S](=O)=O)c1 + [NH]CC(N)=O, 3.185
- hydroxy: NC(=O)CNS(=O)(=O)c1cccc(O)c1, [NH]CC(N)=O + O=[S](=O)c1cccc(O)c1, 3.150
- cyclopropyl: NC(=O)CNS(=O)(=O)c1cccc(C2CC2)c1, [NH]CC(N)=O + O=[S](=O)c1cccc(C2CC2)c1, 3.138
- bromo: NC(=O)CNS(=O)(=O)c1cccc(Br)c1, [NH]CC(N)=O + O=[S](=O)c1cccc(Br)c1, 3.171
- isopropyl: CC(C)c1cccc(S(=O)(=O)NCC(N)=O)c1, CC(C)c1cccc([S](=O)=O)c1 + [NH]CC(N)=O, 3.161
- acetyl: CC(=O)c1cccc(S(=O)(=O)NCC(N)=O)c1, CC(=O)c1cccc([S](=O)=O)c1 + [NH]CC(N)=O, 3.214
- trifluoromethyl: NC(=O)CNS(=O)(=O)c1cccc(C(F)(F)F)c1, [NH]CC(N)=O + O=[S](=O)c1cccc(C(F)(F)F)c1, 3.228
- methyl: Cc1cccc(S(=O)(=O)NCC(N)=O)c1, Cc1cccc([S](=O)=O)c1 + [NH]CC(N)=O, 3.153
- ethyl: CCc1cccc(S(=O)(=O)NCC(N)=O)c1, CCc1cccc([S](=O)=O)c1 + [NH]CC(N)=O, 3.151
- amino: NC(=O)CNS(=O)(=O)c1cccc(N)c1, [NH]CC(N)=O + Nc1cccc([S](=O)=O)c1, 3.150
- acetoxy: CC(=O)Oc1cccc(S(=O)(=O)NCC(N)=O)c1, CC(=O)Oc1cccc([S](=O)=O)c1 + [NH]CC(N)=O, 3.359
- vinyl: C=Cc1cccc(S(=O)(=O)NCC(N)=O)c1, C=Cc1cccc([S](=O)=O)c1 + [NH]CC(N)=O, 3.170
- cyano: N#Cc1cccc(S(=O)(=O)NCC(N)=O)c1, N#Cc1cccc([S](=O)=O)c1 + [NH]CC(N)=O, 3.238
- formyl: NC(=O)CNS(=O)(=O)c1cccc(C=O)c1, [NH]CC(N)=O + O=Cc1cccc([S](=O)=O)c1, 3.214
- methoxycarbonyl: COC(=O)c1cccc(S(=O)(=O)NCC(N)=O)c1, COC(=O)c1cccc([S](=O)=O)c1 + [NH]CC(N)=O, 3.213
- hydroxymethyl: NC(=O)CNS(=O)(=O)c1cccc(CO)c1, [NH]CC(N)=O + O=[S](=O)c1cccc(CO)c1, 3.318
- acetamido: CC(=O)Nc1cccc(S(=O)(=O)NCC(N)=O)c1, CC(=O)Nc1cccc([S](=O)=O)c1 + [NH]CC(N)=O, 3.166
- carboxy: NC(=O)CNS(=O)(=O)c1cccc(C(=O)O)c1, [NH]CC(N)=O + O=C(O)c1cccc([S](=O)=O)c1, 3.159
- nitro: NC(=O)CNS(=O)(=O)c1cccc([N+](=O)[O-])c1, [NH]CC(N)=O + O=[N+]([O-])c1cccc([S](=O)=O)c1, 3.256
- ethynyl: C#Cc1cccc(S(=O)(=O)NCC(N)=O)c1, C#Cc1cccc([S](=O)=O)c1 + [NH]CC(N)=O, 3.192